## Calculated enthalpies of isomers of C16H19FN2O (isolated molecules, 298.15 K, from a machine-learned potential, ±0.3 kcal/mol)

isomer: enthalpy above the lowest of these (kcal/mol)
- C=Cc1ccc(/C=N/[C@H]2CC[C@H]3NCOC[C@@H]32)cc1F: 0.2
- C=Cc1ccc(/C=N/[C@H]2CC[C@@H]3NCOC[C@@H]23)cc1F: 0.4
- C=Cc1ccc(/C=N/[C@H]2CC[C@H]3NCOC[C@H]32)cc1F: 0.0
- C=Cc1ccc(/C=N\[C@H]2CC[C@H]3NCOC[C@H]32)cc1F: 6.1